Calculated conformers of C[S@@](=O)[C@@H]1C(=O)OC[C@H]1c1ccco1 (isolated molecules, atoms numbered as in the SMILES, hydrogens last, ±0.4 kJ/mol)

conformer,shape,ΔE (kJ/mol)
1,C1-S2-C4-C5 -60°; C8-C9-C10-C11 10°,0.0
2,C1-S2-C4-C5 -59°; C8-C9-C10-C11 -120°,3.3
3,C1-S2-C4-C5 45°; C8-C9-C10-C11 -125°,5.9
4,C1-S2-C4-C5 42°; C8-C9-C10-C11 -130°,6.3